# Calculated acidities (gas phase, 298.15 K, ±0.5 kcal/mol)

## CN(C)C(=O)C1CC1

ion formed	atom	deprotonation enthalpy (kcal/mol)
CN(C)C(=O)[C-]1CC1	C	385.1

## CP(C)C(=O)C1CC1

ion formed	atom	deprotonation enthalpy (kcal/mol)
CP(C)C(=O)[C-]1CC1	C	371.9

## CS(=O)(=O)C(=O)C1CC1

ion formed	atom	deprotonation enthalpy (kcal/mol)
CS(=O)(=O)C(=O)[C-]1CC1	C	355.7
[CH2-]S(=O)(=O)C(=O)C1CC1	C	359.0

## CSC(=O)C1CC1

ion formed	atom	deprotonation enthalpy (kcal/mol)
CSC(=O)[C-]1CC1	C	375.2

## N#CCC(=O)C1CC1

ion formed	atom	deprotonation enthalpy (kcal/mol)
N#C[CH-]C(=O)C1CC1	C	336.3
N#CCC(=O)[C-]1CC1	C	366.6

## O=C(C(F)F)C1CC1

ion formed	atom	deprotonation enthalpy (kcal/mol)
O=C([C-](F)F)C1CC1	C	367.9
O=C([C-]1CC1)C(F)F	C	368.8

## O=C(C1CC1)C1CO1

ion formed	atom	deprotonation enthalpy (kcal/mol)
O=C([C-]1CC1)C1CO1	C	376.4
O=C([C-]1CO1)C1CC1	C	377.7